**Reaction thermochemistry (computed, gas phase, 298.15 K, ±2 kJ/mol)**

reaction	type	reaction enthalpy (kJ/mol)	Gibbs energy of reaction (kJ/mol)
CC1COC(CCl)C1 + Cl = CC1COC(C)C1 + ClCl	reverse of the chlorination of a saturated carbon	119	116